Calculated forces (hartree/bohr, ±0.00018) and positions (bohr), distorted molecules. Atoms in the order of the SMILES, hydrogens last

## CC(=O)/C=C/[C@H]1C[C@H]1C#N

Energy above the relaxed shape: 0.0114 hartree

C1: force (0.0095, -0.0329, 0.0253); at (0.483, 5.249, -2.284)
C2: force (-0.0100, -0.0093, 0.0002); at (2.507, 3.132, -2.100)
O3: force (-0.0039, 0.0065, 0.0005); at (4.721, 3.491, -2.591)
C4: force (-0.0228, 0.0219, 0.0024); at (1.744, 0.485, -1.350)
C5: force (0.0092, 0.0167, -0.0090); at (-0.686, -0.160, -0.894)
C6: force (0.0089, -0.0307, 0.0133); at (-1.531, -2.660, -0.139)
C7: force (0.0016, -0.0235, -0.0210); at (0.206, -4.412, 1.350)
C8: force (-0.0060, 0.0320, 0.0092); at (-1.985, -3.316, 2.648)
C9: force (-0.0202, -0.0898, -0.0723); at (-1.536, -1.269, 4.438)
N10: force (0.0174, 0.0821, 0.0679); at (-1.201, 0.338, 5.758)
H11: force (0.0059, -0.0007, -0.0169); at (-0.392, 5.531, -0.382)
H12: force (0.0057, 0.0199, -0.0055); at (1.477, 6.866, -2.899)
H13: force (-0.0052, 0.0011, -0.0023); at (-0.939, 4.678, -3.634)
H14: force (0.0025, -0.0051, 0.0000); at (3.302, -0.800, -1.144)
H15: force (0.0097, -0.0012, 0.0006); at (-2.224, 1.206, -1.157)
H16: force (-0.0002, 0.0026, 0.0012); at (-2.829, -3.615, -1.404)
H17: force (0.0013, 0.0159, 0.0025); at (0.113, -6.454, 0.928)
H18: force (0.0030, 0.0025, 0.0011); at (2.048, -3.733, 1.858)
H19: force (-0.0065, -0.0081, 0.0026); at (-3.612, -4.422, 3.068)

## C#CC[C@H](O)/C=C/C(=O)Cl

Energy above the relaxed shape: 0.0205 hartree

C1: force (0.0011, 0.0003, 0.0002); at (6.977, -0.748, 1.485)
C2: force (-0.0005, -0.0004, -0.0001); at (4.859, -1.318, 0.871)
C3: force (0.0004, 0.0002, 0.0001); at (2.243, -1.821, 0.149)
C4: force (0.0003, -0.0002, -0.0006); at (0.885, 0.663, -0.502)
O5: force (0.0002, -0.0001, 0.0002); at (0.942, 2.356, 1.547)
C6: force (-0.0011, 0.0010, 0.0016); at (-1.792, 0.138, -1.206)
C7: force (0.0045, 0.0074, 0.0096); at (-3.772, 1.082, 0.037)
C8: force (0.0306, 0.0433, 0.0583); at (-6.425, 0.573, -0.598)
O9: force (-0.0194, 0.0199, 0.0274); at (-8.196, 1.370, 0.527)
Cl10: force (-0.0191, -0.0719, -0.0973); at (-6.868, -1.178, -2.970)
H11: force (-0.0006, -0.0001, -0.0001); at (8.863, -0.308, 2.016)
H12: force (0.0000, 0.0000, -0.0001); at (1.248, -2.732, 1.707)
H13: force (-0.0001, 0.0001, 0.0002); at (2.190, -3.091, -1.475)
H14: force (0.0004, 0.0001, 0.0000); at (1.831, 1.492, -2.150)
H15: force (0.0001, 0.0000, 0.0000); at (2.676, 2.535, 2.061)
H16: force (0.0013, 0.0002, 0.0003); at (-2.082, -1.093, -2.815)
H17: force (0.0017, 0.0001, 0.0004); at (-3.520, 2.320, 1.640)

## CC(=O)/C=C/C=N\F

Energy above the relaxed shape: 0.1737 hartree

C1: force (-0.0440, 0.0895, 0.0165); at (1.595, 1.696, -3.400)
C2: force (0.0603, 0.0910, -0.0812); at (0.854, -1.196, -2.799)
O3: force (-0.0149, -0.0549, 0.0062); at (1.517, -2.341, -4.667)
C4: force (0.0081, 0.1608, 0.0105); at (-0.167, -1.962, -0.471)
C5: force (-0.0346, -0.1465, 0.0546); at (-0.550, -0.016, 1.240)
C6: force (0.0128, -0.1025, -0.0673); at (-1.626, -0.955, 3.785)
N7: force (-0.0388, -0.1377, 0.0257); at (-2.224, 0.283, 5.730)
F8: force (0.0383, 0.1529, -0.0068); at (-1.478, 2.493, 5.595)
H9: force (-0.0272, -0.0435, -0.0516); at (2.861, 2.949, -1.773)
H10: force (0.0517, -0.0396, -0.0073); at (-0.423, 3.059, -3.166)
H11: force (-0.0075, -0.0237, 0.0775); at (2.123, 2.160, -5.716)
H12: force (-0.0181, -0.1146, 0.0302); at (-0.229, -3.764, -0.258)
H13: force (0.0208, 0.0932, -0.0265); at (-0.349, 1.798, 1.586)
H14: force (-0.0071, 0.0756, 0.0195); at (-1.819, -3.351, 3.649)

## COC(=O)C(=O)C(C)(C)C

Energy above the relaxed shape: 0.0657 hartree

C1: force (-0.0318, -0.1027, -0.0177); at (4.570, -3.293, -3.877)
O2: force (0.0010, 0.0625, -0.0209); at (3.266, -3.136, -1.539)
C3: force (-0.0426, -0.0652, 0.1031); at (2.575, -0.590, -1.365)
O4: force (0.0198, 0.0366, -0.0608); at (2.633, 1.071, -2.785)
C5: force (-0.0647, 0.0311, -0.1173); at (1.257, -0.250, 1.327)
O6: force (0.0825, -0.0421, 0.1189); at (2.228, -0.793, 3.153)
C7: force (-0.0012, 0.0215, -0.0323); at (-1.400, 0.863, 1.408)
C8: force (-0.0466, 0.0814, 0.0574); at (-3.051, -0.402, -0.741)
C9: force (-0.0478, -0.0478, -0.1043); at (-1.082, 3.832, 1.098)
C10: force (-0.0345, -0.0209, 0.0462); at (-2.479, 0.432, 3.940)
H11: force (-0.0098, 0.0060, 0.0022); at (3.420, -2.937, -5.530)
H12: force (0.0529, 0.0367, 0.0036); at (6.122, -2.194, -3.986)
H13: force (0.0007, 0.0302, 0.0006); at (5.066, -5.388, -4.014)
H14: force (0.0196, 0.0042, -0.0481); at (-2.337, 0.140, -2.452)
H15: force (0.0018, -0.0524, 0.0042); at (-3.346, -2.291, -0.473)
H16: force (0.0392, -0.0133, 0.0013); at (-5.099, 0.475, -0.676)
H17: force (-0.0001, -0.0007, 0.0357); at (-0.330, 4.205, -0.907)
H18: force (0.0007, -0.0020, 0.0084); at (-2.956, 4.701, 1.025)
H19: force (0.0439, 0.0304, 0.0506); at (-0.048, 4.480, 2.537)
H20: force (0.0071, 0.0109, -0.0015); at (-2.814, -1.617, 4.300)
H21: force (0.0085, 0.0004, -0.0068); at (-4.406, 1.237, 4.095)
H22: force (0.0015, -0.0048, -0.0225); at (-1.490, 1.173, 5.657)

## FCCOCOC[SiH3]

Energy above the relaxed shape: 0.0282 hartree

F1: force (0.0000, -0.0002, 0.0000); at (-7.430, -0.504, 0.143)
C2: force (0.0002, 0.0001, 0.0011); at (-5.289, -1.968, 0.477)
C3: force (0.0003, 0.0020, -0.0032); at (-3.105, -0.359, 1.298)
O4: force (-0.0214, -0.0075, -0.0054); at (-2.363, 1.178, -0.758)
C5: force (-0.1092, 0.0665, -0.0423); at (-0.496, 2.920, -0.105)
O6: force (0.1790, -0.0935, 0.0406); at (1.516, 1.919, 0.502)
C7: force (-0.0260, 0.0174, 0.0080); at (2.987, 0.525, -1.479)
Si8: force (-0.0020, 0.0032, 0.0072); at (5.890, -1.102, -0.240)
H9: force (0.0000, 0.0000, -0.0004); at (-4.872, -2.895, -1.311)
H10: force (-0.0002, -0.0002, 0.0000); at (-5.708, -3.379, 1.917)
H11: force (0.0000, 0.0000, 0.0002); at (-3.663, 0.817, 2.907)
H12: force (0.0002, -0.0010, 0.0009); at (-1.551, -1.583, 1.894)
H13: force (-0.0094, 0.0055, -0.0008); at (-1.069, 4.038, 1.533)
H14: force (-0.0109, 0.0069, -0.0063); at (-0.245, 4.116, -1.766)
H15: force (0.0013, 0.0006, 0.0000); at (1.702, -0.851, -2.335)
H16: force (-0.0006, -0.0005, 0.0015); at (3.478, 1.894, -2.958)
H17: force (0.0003, -0.0002, -0.0002); at (5.158, -3.011, 1.652)
H18: force (-0.0020, 0.0012, -0.0006); at (7.169, -2.362, -2.377)
H19: force (0.0003, -0.0004, -0.0002); at (7.617, 0.750, 0.918)

## CB(C)Cc1cccs1

Energy above the relaxed shape: 0.0323 hartree

C1: force (-0.0001, 0.0004, -0.0006); at (-3.731, 3.521, -2.691)
B2: force (0.0001, 0.0000, -0.0001); at (-1.512, 1.921, -1.555)
C3: force (-0.0002, 0.0003, 0.0002); at (1.279, 2.365, -2.415)
C4: force (0.0030, 0.0048, 0.0052); at (-2.161, -0.165, 0.487)
C5: force (0.0175, -0.0056, 0.0132); at (-0.003, -1.512, 1.711)
C6: force (0.0071, -0.0094, -0.0006); at (1.103, -3.747, 1.032)
C7: force (0.0026, -0.0251, -0.0172); at (3.233, -4.387, 2.548)
C8: force (0.0927, -0.1105, 0.0023); at (3.715, -2.625, 4.365)
S9: force (-0.1245, 0.1511, -0.0016); at (1.836, -0.482, 4.246)
H10: force (0.0000, 0.0000, 0.0006); at (-3.731, 3.371, -4.754)
H11: force (0.0000, -0.0003, -0.0001); at (-3.386, 5.524, -2.300)
H12: force (0.0001, 0.0000, 0.0000); at (-5.608, 3.044, -1.995)
H13: force (-0.0001, -0.0002, 0.0001); at (1.493, 3.615, -4.034)
H14: force (0.0001, 0.0000, -0.0001); at (2.242, 0.577, -2.787)
H15: force (0.0000, -0.0001, 0.0000); at (2.315, 3.193, -0.823)
H16: force (-0.0005, 0.0003, -0.0001); at (-3.423, 0.659, 1.903)
H17: force (0.0008, -0.0008, 0.0010); at (-3.344, -1.555, -0.498)
H18: force (0.0008, -0.0013, -0.0002); at (0.411, -4.897, -0.506)
H19: force (-0.0010, -0.0001, -0.0009); at (4.344, -6.081, 2.303)
H20: force (0.0015, -0.0034, -0.0010); at (5.183, -2.631, 5.773)